**Conformers (computed, isolated molecules, atoms numbered as in the SMILES, hydrogens last, ±0.1 kcal/mol)**

C=C[C@H]1[C@](C#CO)(C#CN(C)O)[C@]1(NC#N)S(N)(=O)=O:

conformer	shape	energy above the lowest (kcal/mol)
1	C1-C2-C3-C4 149°; C9-N10-O12-H29 -113°; C4-C13-N14-C15 -55°; C4-C13-S17-N18 64°; C13-S17-N18-H31 126°; hydrogen bond O7-H···N16 2.25 Å; hydrogen bond N18-H···O12 2.23 Å	0.00
2	C1-C2-C3-C4 147°; C9-N10-O12-H29 -99°; C4-C13-N14-C15 -68°; C4-C13-S17-N18 62°; C13-S17-N18-H31 -64°	1.00
3	C1-C2-C3-C4 148°; C9-N10-O12-H29 -70°; C4-C13-N14-C15 -69°; C4-C13-S17-N18 63°; C13-S17-N18-H31 -66°	1.07
4	C1-C2-C3-C4 148°; C9-N10-O12-H29 -101°; C4-C13-N14-C15 -55°; C4-C13-S17-N18 66°; C13-S17-N18-H31 133°; hydrogen bond O7-H···N16 2.24 Å	1.94
5	C1-C2-C3-C4 149°; C9-N10-O12-H29 112°; C4-C13-N14-C15 -55°; C4-C13-S17-N18 68°; C13-S17-N18-H31 -91°; hydrogen bond O7-H···N16 2.24 Å	2.15

C=C[C@H]1[C@@](C#CO)(C#CN(C)O)[C@]1(NC#N)S(N)(=O)=O:

conformer	shape	energy above the lowest (kcal/mol)
1	C1-C2-C3-C4 147°; C9-N10-O12-H29 -74°; C4-C13-N14-C15 -64°; C4-C13-S17-N18 63°; C13-S17-N18-H31 -62°; hydrogen bond O12-H···N16 2.17 Å	0.00
2	C1-C2-C3-C4 149°; C9-N10-O12-H29 -112°; C4-C13-N14-C15 -72°; C4-C13-S17-N18 63°; C13-S17-N18-H31 -64°	0.36
3	C1-C2-C3-C4 151°; C9-N10-O12-H29 75°; C4-C13-N14-C15 -63°; C4-C13-S17-N18 67°; C13-S17-N18-H31 129°; hydrogen bond O12-H···N16 2.20 Å	2.15
4	C1-C2-C3-C4 147°; C9-N10-O12-H29 -112°; C4-C13-N14-C15 -66°; C4-C13-S17-N18 66°; C13-S17-N18-H31 124°	2.49

C=C[C@H]1[C@@](C#CO)(C#CN(C)O)[C@@]1(NC#N)S(N)(=O)=O:

conformer	shape	energy above the lowest (kcal/mol)
1	C1-C2-C3-C4 145°; C9-N10-O12-H29 -95°; C4-C13-N14-C15 68°; C4-C13-S17-N18 -62°; C13-S17-N18-H31 75°	0.00
2	C1-C2-C3-C4 159°; C9-N10-O12-H29 -113°; C4-C13-N14-C15 -135°; C4-C13-S17-N18 145°; C13-S17-N18-H31 -68°	3.05
3	C1-C2-C3-C4 160°; C9-N10-O12-H29 -67°; C4-C13-N14-C15 -134°; C4-C13-S17-N18 142°; C13-S17-N18-H31 63°; hydrogen bond O12-H···O20 2.30 Å	3.47
4	C1-C2-C3-C4 154°; C9-N10-O12-H29 104°; C4-C13-N14-C15 55°; C4-C13-S17-N18 54°; C13-S17-N18-H31 118°; hydrogen bond O7-H···N16 2.21 Å; hydrogen bond N18-H···O12 2.10 Å	3.57
5	C1-C2-C3-C4 51°; C9-N10-O12-H29 -54°; C4-C13-N14-C15 -131°; C4-C13-S17-N18 -66°; C13-S17-N18-H31 -135°; hydrogen bond O12-H···O19 2.07 Å	6.25

C#C[C@H]1CCC(=O)[C@@H](OC)C1:

conformer	shape	energy above the lowest (kcal/mol)
1	C6-C8-O9-C10 -74°	0.00
2	C6-C8-O9-C10 72°	1.95
3	C6-C8-O9-C10 -162°	2.52
4	C6-C8-O9-C10 -77°	4.20